Conformers of FC(F)(F)c1ccc([SiH2]OCCCl)cc1 (calculated, gas phase, atoms numbered as in the SMILES, hydrogens last, from a machine-learned potential, ±0.4 kJ/mol)

conformer,shape,energy above the lowest (kJ/mol)
1,F1-C2-C5-C6 153°; C7-C8-Si9-O10 42°; C8-Si9-O10-C11 57°; Si9-O10-C11-C12 -157°; O10-C11-C12-Cl13 69°,0.0
2,F1-C2-C5-C6 -154°; C7-C8-Si9-O10 138°; C8-Si9-O10-C11 -58°; Si9-O10-C11-C12 157°; O10-C11-C12-Cl13 -69°,0.1
3,F1-C2-C5-C6 -87°; C7-C8-Si9-O10 -75°; C8-Si9-O10-C11 -61°; Si9-O10-C11-C12 104°; O10-C11-C12-Cl13 177°,1.4
4,F1-C2-C5-C6 -78°; C7-C8-Si9-O10 -125°; C8-Si9-O10-C11 60°; Si9-O10-C11-C12 169°; O10-C11-C12-Cl13 -180°,1.7
5,F1-C2-C5-C6 159°; C7-C8-Si9-O10 58°; C8-Si9-O10-C11 65°; Si9-O10-C11-C12 148°; O10-C11-C12-Cl13 -67°,3.3